Computed reaction thermochemistry (gas phase, 298.15 K, ±3 kJ/mol):

reaction	heat of reaction (kJ/mol)
CCCCCCCN + methane (C) -> CCCCCCC + methylamine (CN)	18.4
CCCCCCCN + chlorine (ClCl) -> CC(Cl)CCCCCN + hydrogen chloride (Cl)	-133.2
C#Cc1nc(C=O)c[nH]1 + methylamine (CN) -> C#Cc1nc(C=NC)c[nH]1 + water (O)	-22.6
C#Cc1nc(C=O)c[nH]1 + hydrogen peroxide (OO) -> C#Cc1nc(C(=O)O)c[nH]1 + water (O)	-364.9